Isomers (calculated, gas phase, 298.15 K)

C4H9NO (±0.16 kcal/mol):

| isomer | enthalpy above the lowest of these (kcal/mol) |
| --- | --- |
| CCC/N=C/O | 0.0 |
| CCC/N=C\O | 3.4 |

C9H15NO2 (±0.2 kcal/mol):

| isomer | enthalpy above the lowest of these (kcal/mol) |
| --- | --- |
| CN(/C=C/C(=O)O)CC1CCC1 | 0.0 |
| CN(/C=C\C(=O)O)CC1CCC1 | 5.9 |

C15H25FN2O3S (±0.3 kcal/mol):

| isomer | enthalpy above the lowest of these (kcal/mol) |
| --- | --- |
| O=C(OCF)[C@]12CCC[C@H]([C@H](O)N3CCCC3)[C@H]1NCSC2 | 0.0 |
| O=C(OCF)[C@]12CCC[C@@H]([C@H](O)N3CCCC3)[C@@H]1NCSC2 | 1.4 |
| O=C(OCF)[C@]12CCC[C@H]([C@H](O)N3CCCC3)[C@@H]1NCSC2 | 1.7 |
| O=C(OCF)[C@]12CCC[C@H]([C@@H](O)N3CCCC3)[C@@H]1NCSC2 | 4.4 |

C8H9F3O2S (±0.6 kcal/mol):

| isomer | enthalpy above the lowest of these (kcal/mol) |
| --- | --- |
| C=C[C@H](CC(=O)O)S/C=C/C(F)(F)F | 0.0 |
| C=C[C@H](S/C=C\CC(=O)O)C(F)(F)F | 1.9 |
| C=C[C@H](OC(C)=O)S/C=C/C(F)(F)F | 7.8 |
| FC(F)(F)COCOCc1cccs1 | 9.1 |
| C[S@](=O)[C@@H]1C=C[C@H](OC(F)(F)F)C=C1 | 23.0 |
| CS(=O)(=O)/C=C/C=C/C=C/C(F)(F)F | 25.2 |
| C[S@](=O)/C=C/C=C/C=C\OC(F)(F)F | 38.2 |
| C=C[C@H](OC(F)(F)F)S/C=C\[C@@H]1CO1 | 48.2 |

C7H12O4 (±0.5 kcal/mol):

| isomer | enthalpy above the lowest of these (kcal/mol) |
| --- | --- |
| CC(C)(C)C(C(=O)O)C(=O)O | 0.0 |
| CC(C)(C)OC(=O)CC(=O)O | 4.1 |
| CC(=O)O[C@H]1C[C@H](CO)CO1 | 29.9 |
| CC(=O)O[C@H]1CO[C@@H](CO)C1 | 31.6 |
| O=C(CO)CCC(=O)CCO | 35.2 |
| CO[C@H]1C[C@H](OC(C)=O)CO1 | 35.7 |
| COC(=O)[C@H]1CO[C@H](OC)C1 | 40.3 |
| COC(=O)[C@H]1C[C@H](CO)CO1 | 40.8 |

C9H15NS (±0.2 kcal/mol):

| isomer | enthalpy above the lowest of these (kcal/mol) |
| --- | --- |
| C1CN[C@H]2S[C@H]3CC[C@H]3[C@H]2C1 | 0.0 |
| C1CN[C@H]2S[C@H]3CC[C@@H]3[C@H]2C1 | 18.5 |
| C1CN[C@H]2S[C@@H]3CC[C@H]3[C@@H]2C1 | 18.7 |
| C1CN[C@H]2S[C@H]3CC[C@@H]3[C@@H]2C1 | 26.4 |

C7H9FO3 (±0.2 kcal/mol):

| isomer | enthalpy above the lowest of these (kcal/mol) |
| --- | --- |
| CC(=O)C/C=C\C(=O)OCF | 0.0 |
| CC(=O)C/C=C/C(=O)OCF | 0.4 |

C7H8O2 (±0.4 kcal/mol):

| isomer | enthalpy above the lowest of these (kcal/mol) |
| --- | --- |
| C[C@H](C=O)c1ccco1 | 0.0 |
| CC#C[C@H]1COC(=O)C1 | 9.8 |
| C=CCC(=O)/C=C/C=O | 15.3 |
| C#CCCOC(=O)C=C | 28.1 |
| C#CC/C(O)=C/[C@H]1CO1 | 56.6 |
| C#C[C@H](O)/C=C/[C@@H]1CO1 | 68.6 |